Bonds broken and formed (calculated, gas phase, 298.15 K, bond dissociation enthalpies in kcal/mol, ±0.4 kcal/mol)

CC=CCCl + Br → ClCC=CCBr + [H][H]; broken C-H in CC=CCCl 87.2, Br-H in Br 87.2; formed C-Br in ClCC=CCBr 55.7, H-H in [H][H] 104.1; ΔH 174.4 - 159.8 = 14.6 kcal/mol